Conformers, calculated (gas phase, atoms numbered as in the SMILES, hydrogens last, ±0.1 kcal/mol)

COC[C@H]1CC[C@H]1C1CCC1

conformer	shape	energy above the lowest (kcal/mol)
1	C1-O2-C3-C4 178°; O2-C3-C4-C5 -178°; C6-C7-C8-C9 -76°	0.00
2	C1-O2-C3-C4 -180°; O2-C3-C4-C5 -44°; C6-C7-C8-C9 179°	0.70
3	C1-O2-C3-C4 -180°; O2-C3-C4-C5 73°; C6-C7-C8-C9 180°	0.71
4	C1-O2-C3-C4 179°; O2-C3-C4-C5 -44°; C6-C7-C8-C9 -79°	1.12
5	C1-O2-C3-C4 180°; O2-C3-C4-C5 74°; C6-C7-C8-C9 41°	1.27

COC[C@H]1CC[C@@H]1C1CCC1

conformer	shape	energy above the lowest (kcal/mol)
1	C1-O2-C3-C4 179°; O2-C3-C4-C5 -54°; C6-C7-C8-C9 74°	0.00
2	C1-O2-C3-C4 -179°; O2-C3-C4-C5 69°; C6-C7-C8-C9 179°	0.31
3	C1-O2-C3-C4 180°; O2-C3-C4-C5 -52°; C6-C7-C8-C9 -52°	0.45
4	C1-O2-C3-C4 -180°; O2-C3-C4-C5 -179°; C6-C7-C8-C9 -166°	0.54
5	C1-O2-C3-C4 -179°; O2-C3-C4-C5 69°; C6-C7-C8-C9 -52°	0.75

C=CN1CCCC1=O

conformer	shape	energy above the lowest (kcal/mol)
1	C1-C2-N3-C4 0°	0.00
2	C1-C2-N3-C4 -173°	3.41

NS(=O)(=O)/C(=N/[C@H]1COc2cnoc21)c1cc(NC(F)F)on1

conformer	shape	energy above the lowest (kcal/mol)
1	H24-N1-S2-O3 -49°; N1-S2-C5-N6 -1°; C5-N6-C7-C8 -175°; S2-C5-C15-C16 -33°; C16-C17-N18-C19 8°	0.00
2	H24-N1-S2-O3 176°; N1-S2-C5-N6 -3°; C5-N6-C7-C8 -75°; S2-C5-C15-C16 71°; C16-C17-N18-C19 157°	2.34
3	H24-N1-S2-O3 133°; N1-S2-C5-N6 125°; C5-N6-C7-C8 -170°; S2-C5-C15-C16 -40°; C16-C17-N18-C19 30°	3.11
4	H24-N1-S2-O3 -40°; N1-S2-C5-N6 -114°; C5-N6-C7-C8 -170°; S2-C5-C15-C16 127°; C16-C17-N18-C19 163°; hydrogen bond N1-H···N23 2.28 Å	4.03
5	H24-N1-S2-O3 -45°; N1-S2-C5-N6 114°; C5-N6-C7-C8 95°; S2-C5-C15-C16 -44°; C16-C17-N18-C19 151°	4.21

OCN1CCC(S)CC1

conformer	shape	energy above the lowest (kcal/mol)
1	H10-O1-C2-N3 -75°; O1-C2-N3-C4 67°; C5-C6-S7-H18 63°; C2 on N3 equatorial; S7 on C6 equatorial	0.00
2	H10-O1-C2-N3 -76°; O1-C2-N3-C4 67°; C5-C6-S7-H18 -179°; C2 on N3 equatorial; S7 on C6 equatorial	0.37
3	H10-O1-C2-N3 153°; O1-C2-N3-C4 -70°; C5-C6-S7-H18 62°; C2 on N3 equatorial; S7 on C6 equatorial	2.98
4	H10-O1-C2-N3 -153°; O1-C2-N3-C4 -167°; C5-C6-S7-H18 180°; C2 on N3 equatorial; S7 on C6 equatorial	3.42
5	H10-O1-C2-N3 -54°; O1-C2-N3-C4 -68°; C5-C6-S7-H18 54°	6.26

N#C[C@](O)(COc1ccccc1)C1CCC1

conformer	shape	energy above the lowest (kcal/mol)
1	C2-C3-O4-H17 -72°; C2-C3-C5-O6 66°; C3-C5-O6-C7 180°; C5-O6-C7-C8 177°; C2-C3-C13-C14 -67°	0.00
2	C2-C3-O4-H17 -165°; C2-C3-C5-O6 175°; C3-C5-O6-C7 -178°; C5-O6-C7-C8 177°; C2-C3-C13-C14 -52°	1.05
3	C2-C3-O4-H17 -71°; C2-C3-C5-O6 64°; C3-C5-O6-C7 -180°; C5-O6-C7-C8 -1°; C2-C3-C13-C14 -53°	1.12
4	C2-C3-O4-H17 -161°; C2-C3-C5-O6 174°; C3-C5-O6-C7 180°; C5-O6-C7-C8 -179°; C2-C3-C13-C14 -167°	1.68